Bond strengths, calculated (gas phase, 298.15 K, machine-learned potential, ±2 kJ/mol)

N#CC(F)(F)C1COC1:

| bond | radicals formed | bond dissociation enthalpy (kJ/mol) |
| --- | --- | --- |
| C-C | N#C[C](F)F + [CH]1COC1 | 390.0 |
| C-H | N#CC(F)(F)C1[CH]OC1 + [H] | 399.5 |
| C-H | N#CC(F)(F)[C]1COC1 + [H] | 431.0 |
| C-F | N#C[C](F)C1COC1 + [F] | 453.2 |
| C-C | [C]#N + F[C](F)C1COC1 | 468.9 |

N#CC(F)(F)c1ccnc(CCO)c1:

| bond | radicals formed | bond dissociation enthalpy (kJ/mol) |
| --- | --- | --- |
| C-C | [CH2]c1cc(C(F)(F)C#N)ccn1 + [CH2]O | 326.6 |
| C-H | N#CC(F)(F)c1ccnc([CH]CO)c1 + [H] | 376.0 |
| C-H | N#CC(F)(F)c1ccnc(C[CH]O)c1 + [H] | 392.7 |
| C-O | [CH2]Cc1cc(C(F)(F)C#N)ccn1 + [OH] | 404.5 |
| C-F | N#C[C](F)c1ccnc(CCO)c1 + [F] | 406.5 |
| C-C | N#C[C](F)F + OCCc1c[c]ccn1 | 415.9 |
| C-C | [C]#N + OCCc1cc([C](F)F)ccn1 | 429.7 |
| C-C | N#CC(F)(F)c1c[c]ncc1 + [CH2]CO | 430.6 |
| O-H | N#CC(F)(F)c1ccnc(CC[O])c1 + [H] | 447.5 |
| C-H | N#CC(F)(F)c1c[c]nc(CCO)c1 + [H] | 453.8 |
| C-H | N#CC(F)(F)c1[c]c(CCO)ncc1 + [H] | 479.1 |
| C-H | N#CC(F)(F)c1[c]cnc(CCO)c1 + [H] | 482.9 |

N#CC(N)(B(O)O)c1cncnc1:

| bond | radicals formed | bond dissociation enthalpy (kJ/mol) |
| --- | --- | --- |
| C-N | N#C[C](B(O)O)c1cncnc1 + [NH2] | 284.7 |
| C-C | N#C[C](N)B(O)O + [c]1cncnc1 | 318.3 |
| C-B | N#C[C](N)c1cncnc1 + O[B]O | 329.6 |
| C-C | [C]#N + N[C](B(O)O)c1cncnc1 | 399.4 |
| N-H | N#CC([NH])(B(O)O)c1cncnc1 + [H] | 426.3 |
| C-H | N#CC(N)(B(O)O)c1[c]ncnc1 + [H] | 450.3 |
| C-H | N#CC(N)(B(O)O)c1cn[c]nc1 + [H] | 458.1 |
| O-H | N#CC(N)(B([O])O)c1cncnc1 + [H] | 491.7 |
| B-O | N#CC(N)([B]O)c1cncnc1 + [OH] | 635.8 |